# Bond lengths and angles (calculated, isolated molecules, atoms numbered as in the SMILES, hydrogens last)

## CO[SiH2]c1cccs1

| bond | length (Å) |
| --- | --- |
| C1-O2 | 1.418 |
| O2-Si3 | 1.634 |
| Si3-C4 | 1.849 |
| C4:C5 | 1.378 |
| C5:C6 | 1.419 |
| C6:C7 | 1.368 |
| C7:S8 | 1.707 |
| S8:C4 | 1.719 |
| C1-H9 | 1.091 |
| C1-H10 | 1.086 |
| C1-H11 | 1.092 |
| Si3-H12 | 1.469 |
| Si3-H13 | 1.479 |
| C5-H14 | 1.081 |
| C6-H15 | 1.079 |
| C7-H16 | 1.077 |

| angle | value (degrees) |
| --- | --- |
| C1-O2-Si3 | 121.6 |
| O2-Si3-C4 | 111.9 |
| Si3-C4-C5 | 126.7 |
| Si3-C4-S8 | 123.7 |
| C5-C4-S8 | 109.7 |
| C4-C5-C6 | 113.8 |
| C5-C6-C7 | 112.0 |
| C6-C7-S8 | 111.5 |
| C7-S8-C4 | 93.1 |

## COc1ccc(CO[SiH2][S@](C)=O)cc1

| bond | length (Å) |
| --- | --- |
| C1-O2 | 1.414 |
| O2-C3 | 1.359 |
| C3:C4 | 1.391 |
| C4:C5 | 1.396 |
| C5:C6 | 1.388 |
| C6-C7 | 1.496 |
| C7-O8 | 1.444 |
| O8-Si9 | 1.618 |
| Si9-S10 | 2.200 |
| S10-C11 | 1.807 |
| S10=O12 | 1.511 |
| C6:C13 | 1.399 |
| C13:C14 | 1.382 |
| C14:C3 | 1.398 |
| C1-H15 | 1.091 |
| C1-H16 | 1.091 |
| C1-H17 | 1.085 |
| C4-H18 | 1.079 |
| C5-H19 | 1.082 |
| C7-H20 | 1.090 |
| C7-H21 | 1.090 |
| Si9-H22 | 1.471 |
| Si9-H23 | 1.472 |
| C11-H24 | 1.088 |
| C11-H25 | 1.087 |
| C11-H26 | 1.090 |
| C13-H27 | 1.083 |
| C14-H28 | 1.080 |

| angle | value (degrees) |
| --- | --- |
| C1-O2-C3 | 116.9 |
| O2-C3-C4 | 124.4 |
| O2-C3-C14 | 115.6 |
| C4-C3-C14 | 120.0 |
| C3-C4-C5 | 119.5 |
| C4-C5-C6 | 121.0 |
| C5-C6-C7 | 120.9 |
| C5-C6-C13 | 118.8 |
| C7-C6-C13 | 120.3 |
| C6-C7-O8 | 110.1 |
| C7-O8-Si9 | 124.8 |
| O8-Si9-S10 | 110.7 |
| Si9-S10-C11 | 96.8 |
| Si9-S10-O12 | 102.5 |